Computed geometry (isolated molecules, Å, at the energy minimum):

**C1CCN[C@@H]2CCCC[C@@H]3CSCC[C@@]32CC1, C15H27NS**

Rotational constants (GHz): 0.607, 0.351, 0.278

44
C15H27NS
C 2.633 0.169 0.507
H 3.592 -0.353 0.502
H -1.605 1.297 -2.387
H 0.078 -2.628 -0.490
S -1.392 -3.351 1.736
H -2.380 -3.068 -0.372
C -2.270 0.744 -1.716
C -0.121 -0.888 1.869
C -1.818 1.017 -0.284
H 0.932 -2.775 1.994
C -0.325 0.764 -0.021
N 0.181 1.707 0.990
H 3.863 1.588 -0.540
C 0.102 -0.679 0.358
H -0.155 -0.907 -2.362
H 2.436 0.434 1.546
C -0.978 -1.464 -1.904
H 1.685 -0.920 -1.077
H -2.440 0.477 0.435
C -0.006 -2.333 2.325
H -3.268 1.165 -1.857
H 0.396 3.137 -0.562
H 0.578 3.753 1.073
C -0.635 -1.799 -0.441
C 1.600 -0.851 0.014
H 0.191 1.006 -0.954
C 2.317 2.745 0.339
H -3.100 -1.234 -1.618
H 2.732 2.782 1.349
H 1.900 -1.833 0.388
C -1.852 -2.374 0.283
C 0.805 2.900 0.431
H 2.322 1.340 -1.305
H -1.988 2.080 -0.093
H -1.109 -0.512 2.155
H 2.718 3.605 -0.202
H -2.533 -0.768 -3.199
H -2.560 -1.601 0.576
C -2.289 -0.717 -2.135
H 0.604 -0.284 2.411
H -0.580 1.971 1.598
H -0.031 -2.389 3.412
H -1.034 -2.413 -2.442
C 2.800 1.458 -0.329

**C1CCN[C@@H]2CCCC[C@H]3CSCC[C@]32CC1, C15H27NS**

Rotational constants (GHz): 0.629, 0.367, 0.281

44
C15H27NS
C 0.073 -0.616 -0.680
H 0.866 1.390 3.541
H 0.121 3.546 0.193
H -2.399 -2.883 -0.488
H -0.484 2.001 2.602
C 2.566 -1.477 -0.279
S 1.636 2.924 1.952
H -1.923 -0.912 -2.746
C 1.954 -0.314 1.890
H 3.104 -2.357 -0.636
H -1.845 0.568 1.084
H 3.108 -2.087 1.689
H -1.641 1.351 -1.840
C 0.125 0.638 0.216
H -3.332 -1.853 -2.362
H -3.504 -0.418 -0.191
H -1.312 2.180 0.693
C -2.521 -1.279 -1.908
H 2.040 -0.464 2.970
H 3.272 -0.647 -0.359
C 2.240 -1.641 1.199
H 0.672 1.838 -1.486
N -0.860 -1.578 -0.093
C 1.379 -1.231 -1.218
H -0.414 -0.261 -1.586
C -1.337 1.158 0.320
C 1.027 1.682 -0.461
C 1.082 3.036 0.235
H 1.728 -0.617 -2.051
C 0.528 1.611 2.528
H -0.167 -0.345 2.075
H -0.374 -2.256 0.475
C 0.586 0.340 1.669
H -3.982 0.252 -1.736
H 2.746 0.391 1.626
H -1.158 -2.926 -1.736
H 1.420 -2.348 1.353
C -1.711 -2.258 -1.059
H 1.078 -2.181 -1.669
H -2.899 2.004 -0.840
C -3.118 -0.085 -1.158
H 1.811 3.681 -0.257
H 2.043 1.291 -0.536
C -2.225 1.151 -0.935

**C1CCN[C@@H]2CCCCC[C@H]2CC1, C12H23N**

Rotational constants (GHz): 1.214, 0.612, 0.490

36
C12H23N
H -2.989 -0.020 -1.594
H 2.028 1.195 0.934
C -2.172 -0.830 1.681
H 3.357 -0.839 1.042
C 1.426 1.019 -2.042
H -0.252 1.254 1.678
C -0.644 -0.842 1.686
H -0.368 -0.248 -0.933
C 2.622 0.205 -1.558
H -2.548 0.091 2.137
H 1.942 -1.848 1.191
H 3.188 -0.061 -2.454
N 0.600 1.608 -0.993
H 2.997 -1.854 -1.052
H 1.800 1.842 -2.653
H -0.295 -0.959 2.716
H 1.308 -1.449 -1.114
H 1.745 0.279 2.398
H -1.923 1.864 0.522
H -0.316 -1.740 1.151
C -2.774 -1.019 0.289
H -2.159 -1.746 -0.248
C -0.353 0.687 -0.358
C -2.904 0.259 -0.542
C 2.311 -0.926 0.736
H -3.840 0.760 -0.284
H 0.089 2.379 -1.396
C 1.577 0.281 1.317
H -2.512 -1.647 2.320
C -1.771 1.276 -0.386
C 2.281 -1.075 -0.786
H 0.826 0.373 -2.704
H 3.274 0.843 -0.956
H -3.764 -1.470 0.373
H -1.851 1.979 -1.219
C 0.064 0.378 1.098

**C1CCN[C@@H]2CCN[C@H]2CC1, C9H18N2**

Rotational constants (GHz): 1.779, 0.908, 0.692

29
C9H18N2
N 1.893 1.285 -0.928
H -2.846 0.607 -1.339
H -0.384 0.933 -2.422
C -1.336 -0.712 1.537
H -1.759 -0.756 2.540
H -1.623 -1.182 -2.498
H -3.198 0.275 1.146
C 2.656 1.300 0.319
H 3.711 1.486 0.126
H 0.667 -0.469 -2.372
C -1.257 -0.829 -1.531
H -0.907 -1.721 -1.009
C 0.933 -0.384 0.563
H -1.366 -1.737 1.139
H 0.441 -0.720 2.489
C 0.623 0.648 -0.560
H 0.015 1.427 -0.099
H -3.229 -1.000 -0.776
C -2.216 0.205 0.677
H 2.487 -0.030 2.065
H 2.275 2.110 0.943
H -1.795 1.208 0.722
C -2.444 -0.239 -0.776
H 2.371 0.683 -1.590
C -0.073 0.096 -1.793
N 0.035 -0.226 1.705
H 0.887 -1.404 0.155
H 3.065 -0.803 0.588
C 2.378 -0.052 0.981